## Computed vibrations (gas phase, harmonic)

### O=C(O)CNCCl, C3H6ClNO2

Vibrational wavenumbers, cm⁻¹: 48, 68, 163, 201, 312, 436, 446, 530, 617, 651, 664, 739, 890, 969, 1024, 1111, 1177, 1230, 1240, 1289, 1315, 1336, 1434, 1497, 1502, 1529, 1825, 3000, 3092, 3114, 3192, 3555, 3773
Zero-point energy: 62.9 kcal/mol
Entropy at 298.15 K (vibrations below 60 cm^-1 counted as 60): 368.4 J/(mol K)
Rotational constants (GHz): 5.137, 0.918, 0.886

### O=C(O)CNCF, C3H6FNO2

Vibrational wavenumbers, cm⁻¹: 53, 73, 163, 209, 337, 444, 518, 552, 652, 667, 734, 901, 942, 1019, 1027, 1160, 1214, 1247, 1248, 1308, 1338, 1413, 1438, 1501, 1524, 1532, 1825, 3012, 3082, 3091, 3152, 3563, 3773
Zero-point energy: 63.9 kcal/mol
Entropy at 298.15 K (vibrations below 60 cm^-1 counted as 60): 359.1 J/(mol K)
Rotational constants (GHz): 6.728, 1.238, 1.158

### O=C(O)CNOC(F)(F)F, C3H4F3NO3

Vibrational wavenumbers, cm⁻¹: 39, 52, 75, 112, 185, 305, 334, 436, 463, 511, 524, 594, 626, 655, 673, 693, 854, 868, 938, 994, 1096, 1148, 1185, 1234, 1267, 1288, 1298, 1335, 1428, 1457, 1526, 1828, 3072, 3152, 3488, 3766
Zero-point energy: 56.5 kcal/mol
Entropy at 298.15 K (vibrations below 60 cm^-1 counted as 60): 409.0 J/(mol K)
Rotational constants (GHz): 2.938, 0.658, 0.650

### O=C(O)CNS, C2H5NO2S

Vibrational wavenumbers, cm⁻¹: 64, 114, 232, 326, 423, 486, 506, 625, 654, 654, 840, 880, 1016, 1029, 1141, 1175, 1262, 1322, 1413, 1454, 1462, 1819, 2610, 3054, 3121, 3557, 3769
Zero-point energy: 50.0 kcal/mol
Entropy at 298.15 K (vibrations below 60 cm^-1 counted as 60): 343.4 J/(mol K)
Rotational constants (GHz): 6.424, 1.649, 1.506

### O=C(O)CNc1ccc(F)cc1, C8H8FNO2

Vibrational wavenumbers, cm⁻¹: 40, 58, 92, 129, 180, 232, 308, 368, 408, 425, 471, 510, 519, 537, 597, 639, 651, 663, 713, 795, 810, 837, 866, 923, 934, 958, 1028, 1034, 1117, 1160, 1177, 1194, 1248, 1262, 1282, 1325, 1328, 1349, 1413, 1455, 1503, 1533, 1562, 1648, 1672, 1824, 2978, 3064, 3182, 3200, 3215, 3217, 3588, 3774
Zero-point energy: 95.8 kcal/mol
Entropy at 298.15 K (vibrations below 60 cm^-1 counted as 60): 428.4 J/(mol K)
Rotational constants (GHz): 3.475, 0.361, 0.330

### O=C(O)CNc1ccc([N+](=O)[O-])cc1, C8H8N2O4

Vibrational wavenumbers, cm⁻¹: 31, 53, 70, 84, 113, 146, 206, 237, 295, 332, 426, 430, 444, 501, 522, 533, 558, 618, 645, 660, 689, 701, 767, 822, 842, 851, 876, 919, 976, 986, 1024, 1035, 1129, 1137, 1164, 1197, 1205, 1251, 1288, 1329, 1344, 1370, 1383, 1424, 1459, 1502, 1527, 1564, 1579, 1650, 1657, 1825, 3000, 3057, 3186, 3207, 3233, 3234, 3604, 3773
Zero-point energy: 102.5 kcal/mol
Entropy at 298.15 K (vibrations below 60 cm^-1 counted as 60): 467.5 J/(mol K)
Rotational constants (GHz): 2.755, 0.247, 0.228